Bond lengths and angles (computed, gas phase, atoms numbered as in the SMILES, hydrogens last)

NC(=O)N[C@H]1CC[C@H](OCCO)C[C@H]1C=O:

bond: length (Å)
- N1-C2: 1.381
- C2=O3: 1.217
- C2-N4: 1.373
- N4-C5: 1.451
- C5-C6: 1.528
- C6-C7: 1.525
- C7-C8: 1.516
- C8-O9: 1.418
- O9-C10: 1.416
- C10-C11: 1.507
- C11-O12: 1.414
- C8-C13: 1.525
- C13-C14: 1.533
- C14-C15: 1.509
- C15=O16: 1.210
- C14-C5: 1.528

angle: value (degrees)
- N1-C2-O3: 122.4
- N1-C2-N4: 114.0
- O3-C2-N4: 123.6
- C2-N4-C5: 118.3
- N4-C5-C6: 112.9
- N4-C5-C14: 110.8
- C6-C5-C14: 111.5
- C5-C6-C7: 111.1
- C6-C7-C8: 111.0
- C7-C8-O9: 108.0
- C7-C8-C13: 110.5
- O9-C8-C13: 111.0
- C8-O9-C10: 114.0
- O9-C10-C11: 106.8

COCC(=O)NCC(=O)O:

bond: length (Å)
- C1-O2: 1.414
- O2-C3: 1.405
- C3-C4: 1.509
- C4=O5: 1.230
- C4-N6: 1.338
- N6-C7: 1.451
- C7-C8: 1.527
- C8=O9: 1.200
- C8-O10: 1.334

angle: value (degrees)
- C1-O2-C3: 111.8
- O2-C3-C4: 110.3
- C3-C4-O5: 120.5
- C3-C4-N6: 116.2
- O5-C4-N6: 123.3
- C4-N6-C7: 122.0
- N6-C7-C8: 113.6
- C7-C8-O9: 122.3
- C7-C8-O10: 115.3
- O9-C8-O10: 122.4

CC(C)(CO)[C@H]1C[C@H](/C(=N\O)B(O)O)C[C@]1(N)O:

bond: length (Å)
- C1-C2: 1.531
- C2-C3: 1.530
- C2-C4: 1.530
- C4-O5: 1.422
- C2-C6: 1.545
- C6-C7: 1.538
- C7-C8: 1.557
- C8-C9: 1.503
- C9=N10: 1.287
- N10-O11: 1.397
- C9-B12: 1.577
- B12-O13: 1.357
- B12-O14: 1.359
- C8-C15: 1.537
- C15-C16: 1.529
- C16-N17: 1.457
- C16-O18: 1.411
- C16-C6: 1.546

angle: value (degrees)
- C1-C2-C3: 108.2
- C1-C2-C4: 106.0
- C1-C2-C6: 115.3
- C3-C2-C4: 108.5
- C3-C2-C6: 110.9
- C4-C2-C6: 107.6
- C2-C4-O5: 109.9
- C2-C6-C7: 115.3
- C2-C6-C16: 120.7
- C7-C6-C16: 104.0
- C6-C7-C8: 106.0
- C7-C8-C9: 115.1
- C7-C8-C15: 105.2
- C9-C8-C15: 113.5

CC(C)(CO)[C@H]1C[C@@H](/C(=N/O)B(O)O)C[C@]1(N)O:

bond: length (Å)
- C1-C2: 1.530
- C2-C3: 1.530
- C2-C4: 1.530
- C4-O5: 1.422
- C2-C6: 1.544
- C6-C7: 1.529
- C7-C8: 1.536
- C8-C9: 1.507
- C9=N10: 1.286
- N10-O11: 1.415
- C9-B12: 1.593
- B12-O13: 1.366
- B12-O14: 1.351
- C8-C15: 1.545
- C15-C16: 1.546
- C16-N17: 1.459
- C16-O18: 1.412
- C16-C6: 1.548

angle: value (degrees)
- C1-C2-C3: 108.7
- C1-C2-C4: 106.1
- C1-C2-C6: 114.2
- C3-C2-C4: 108.3
- C3-C2-C6: 111.3
- C4-C2-C6: 108.0
- C2-C4-O5: 109.9
- C2-C6-C7: 115.9
- C2-C6-C16: 120.3
- C7-C6-C16: 102.8
- C6-C7-C8: 102.9
- C7-C8-C9: 114.2
- C7-C8-C15: 104.9
- C9-C8-C15: 114.4

CC(C)(CO)[C@H]1C[C@@H](/C(=N\O)B(O)O)C[C@]1(N)O:

bond: length (Å)
- C1-C2: 1.532
- C2-C3: 1.534
- C2-C4: 1.529
- C4-O5: 1.424
- C2-C6: 1.548
- C6-C7: 1.529
- C7-C8: 1.541
- C8-C9: 1.504
- C9=N10: 1.285
- N10-O11: 1.402
- C9-B12: 1.601
- B12-O13: 1.348
- B12-O14: 1.358
- C8-C15: 1.551
- C15-C16: 1.537
- C16-N17: 1.455
- C16-O18: 1.423
- C16-C6: 1.542

angle: value (degrees)
- C1-C2-C3: 107.7
- C1-C2-C4: 109.9
- C1-C2-C6: 114.0
- C3-C2-C4: 108.0
- C3-C2-C6: 107.2
- C4-C2-C6: 109.9
- C2-C4-O5: 108.5
- C2-C6-C7: 115.1
- C2-C6-C16: 121.5
- C7-C6-C16: 102.1
- C6-C7-C8: 104.3
- C7-C8-C9: 112.6
- C7-C8-C15: 105.0
- C9-C8-C15: 113.8

OCCCCS:

bond: length (Å)
- O1-C2: 1.424
- C2-C3: 1.513
- C3-C4: 1.525
- C4-C5: 1.522
- C5-S6: 1.817

angle: value (degrees)
- O1-C2-C3: 108.2
- C2-C3-C4: 113.4
- C3-C4-C5: 114.9
- C4-C5-S6: 114.9